Calculated bond strengths of C=CC(CC(C)=O)OCC=Cc1ccc(F)cc1 (gas phase, 298.15 K, machine-learned potential, ±0.03 eV)

bond,radicals formed,bond dissociation enthalpy (eV)
C-F,C=CC(CC(C)=O)OCC=Cc1cc[c]cc1 + [F] (fluorine atom),5.494
C-C,[CH]=CCOC(C=C)CC(C)=O + Fc1cc[c]cc1,5.140
C-H,C=CC(CC(C)=O)OCC=Cc1c[c]c(F)cc1 + [H] (hydrogen atom),4.984
C-H,C=CC(CC(C)=O)OCC=Cc1[c]cc(F)cc1 + [H] (hydrogen atom),4.911
C-H,[CH]=CC(CC(C)=O)OCC=Cc1ccc(F)cc1 + [H] (hydrogen atom),4.827
C-H,C=CC(CC(C)=O)OC[C]=Cc1ccc(F)cc1 + [H] (hydrogen atom),4.774
C-H,C=[C]C(CC(C)=O)OCC=Cc1ccc(F)cc1 + [H] (hydrogen atom),4.747
C-H,C=CC(CC(C)=O)OCC=[C]c1ccc(F)cc1 + [H] (hydrogen atom),4.595
C-C,[CH2]OC(C=C)CC(C)=O + [CH]=Cc1ccc(F)cc1,4.315
C-C,[CH]=C (vinyl radical) + CC(=O)C[CH]OCC=Cc1ccc(F)cc1,4.238
C-H,[CH2]C(=O)CC(C=C)OCC=Cc1ccc(F)cc1 + [H] (hydrogen atom),4.175
C-H,C=CC([CH]C(C)=O)OCC=Cc1ccc(F)cc1 + [H] (hydrogen atom),4.030
C-C,[CH2]C(C=C)OCC=Cc1ccc(F)cc1 + C[C]=O (acetyl radical),3.719
C-C,C=CC(C[C]=O)OCC=Cc1ccc(F)cc1 + [CH3] (methyl radical),3.695
C-H,C=C[C](CC(C)=O)OCC=Cc1ccc(F)cc1 + [H] (hydrogen atom),3.625
C-H,C=CC(CC(C)=O)O[CH]C=Cc1ccc(F)cc1 + [H] (hydrogen atom),3.377
C-O,C=C[CH]CC(C)=O + [O]CC=Cc1ccc(F)cc1,3.250
C-C,C=C[CH]OCC=Cc1ccc(F)cc1 + [CH2]C(C)=O,3.021
C-O,C=CC([O])CC(C)=O + [CH2]C=Cc1ccc(F)cc1,2.991